# Calculated deprotonation enthalpies (gas phase, 298.15 K, ±0.5 kcal/mol)

## NC(=O)C=CCC(F)(F)F

| ion formed | atom | deprotonation enthalpy (kcal/mol) |
| --- | --- | --- |
| [NH-]C(=O)C=CCC(F)(F)F | N | 350.5 |

## NC(=O)C=CCCc1ccccc1

| ion formed | atom | deprotonation enthalpy (kcal/mol) |
| --- | --- | --- |
| [NH-]C(=O)C=CCCc1ccccc1 | N | 357.9 |

## NC(=O)C=CC[SiH3]

| ion formed | atom | deprotonation enthalpy (kcal/mol) |
| --- | --- | --- |
| [NH-]C(=O)C=CC[SiH3] | N | 357.7 |

## NC(=O)C=CCc1cccs1

| ion formed | atom | deprotonation enthalpy (kcal/mol) |
| --- | --- | --- |
| [NH-]C(=O)C=CCc1cccs1 | N | 355.0 |

## NC(=O)CC=CC(=O)O

| ion formed | atom | deprotonation enthalpy (kcal/mol) |
| --- | --- | --- |
| NC(=O)CC=CC(=O)[O-] | O | 329.7 |
| NC(=O)[CH-]C=CC(=O)O | C | 340.8 |